# Electron affinities of radicals, calculated (gas phase, 298.15 K, ±0.6 kcal/mol)

| radical | anion | electron affinity (kcal/mol) |
| --- | --- | --- |
| [CH2]C(=O)CC(O)(C#N)[Si](C)(C)C | [CH2-]C(=O)CC(O)(C#N)[Si](C)(C)C | 69.0 |
| CC(=O)[CH]C(O)(C#N)[Si](C)(C)C | CC(=O)[CH-]C(O)(C#N)[Si](C)(C)C | 62.8 |
| CC(=O)CC([O])(C#N)[Si](C)(C)C | CC(=O)CC([O-])(C#N)[Si](C)(C)C | 65.3 |
| COC(=O)[C](C=O)CP(C)C | COC(=O)[C-](C=O)CP(C)C | 63.9 |
| [NH]c1ccc(C=NOC(=O)CCCO)cc1 | [NH-]c1ccc(C=NOC(=O)CCCO)cc1 | 60.1 |
| Nc1ccc(C=NOC(=O)[CH]CCO)cc1 | Nc1ccc(C=NOC(=O)[CH-]CCO)cc1 | 50.3 |
| Nc1ccc(C=NOC(=O)CCC[O])cc1 | Nc1ccc(C=NOC(=O)CCC[O-])cc1 | 47.5 |
| CC1CC1[N]C(=O)Nc1ccnc2ccc(C(N)=O)c(N(C)C)c12 | CC1CC1[N-]C(=O)Nc1ccnc2ccc(C(N)=O)c(N(C)C)c12 | 63.3 |
| CC1CC1NC(=O)[N]c1ccnc2ccc(C(N)=O)c(N(C)C)c12 | CC1CC1NC(=O)[N-]c1ccnc2ccc(C(N)=O)c(N(C)C)c12 | 77.0 |
| CC1CC1NC(=O)Nc1ccnc2ccc(C([NH])=O)c(N(C)C)c12 | CC1CC1NC(=O)Nc1ccnc2ccc(C([NH-])=O)c(N(C)C)c12 | 82.3 |